Geometry, calculated (isolated molecules, Å, at the energy minimum)

**C#CC/C=N\CCO, C6H9NO**

17
C6H9NO
C 1.3941 0.5596 -2.0097
C -0.7439 0.2904 0.7867
O -1.4849 -0.7681 2.8226
C 0.0781 -1.1714 -0.8723
C -0.7037 0.2855 2.3025
C 0.0962 -0.1122 -1.9568
C 2.4751 1.0911 -2.0240
H 0.3354 0.2017 2.6351
H -1.2055 -1.5564 2.3449
H -0.1020 -0.5876 -2.9176
H -1.1150 1.2137 2.6947
N -0.2962 -1.0214 0.3290
H -0.6906 0.6210 -1.7843
H 3.4253 1.5638 -2.0433
H -0.1218 1.1002 0.3953
H 0.4338 -2.1570 -1.1614
H -1.7746 0.4470 0.4587

Rotational constants (GHz): 4.882, 0.923, 0.839

**C#CC/C=N/CCc1ccccc1, C12H13N**

26
C12H13N
H -3.0354 -3.9110 -3.2934
C -1.6587 -3.1116 -1.6806
H 3.4525 -0.2814 -0.1254
H -1.4255 -0.4670 -0.9877
C 1.6707 0.3546 0.8849
H -0.1192 0.5848 2.8263
C 0.6424 2.3512 0.0452
C -0.7841 -2.5660 -0.6442
H 1.6144 3.2827 -1.6238
C 1.6326 2.4583 -0.9248
H 0.2311 -2.4882 -1.0427
C 2.6477 1.5099 -0.9916
N -1.3362 -0.9205 1.0308
C -1.2261 -1.2004 -0.1988
H -0.1440 3.0944 0.0939
H -0.7758 2.1396 2.3176
C -2.3934 -3.5304 -2.5388
H -2.4839 0.4280 2.0977
C 0.6485 1.3000 0.9622
C -0.4626 1.1562 1.9641
C -1.6809 0.4495 1.3611
H -0.7529 -3.2216 0.2240
H -2.0281 1.0072 0.4823
C 2.6650 0.4582 -0.0823
H 1.6817 -0.4687 1.5870
H 3.4202 1.5922 -1.7428

Rotational constants (GHz): 1.196, 0.462, 0.387

**C#CC/C=N\CCc1ccccc1, C12H13N**

26
C12H13N
H 2.3936 -0.0333 1.8438
H -1.9809 -1.5164 0.7330
C 0.8872 1.8557 -1.4074
C 0.7716 1.0764 -2.5534
C -3.1346 0.1425 0.1877
H 0.6680 2.9134 -1.4478
H 1.6727 -1.9170 -1.2443
C -4.1927 0.6597 -0.0663
C 1.0612 -0.2830 -2.4924
C -1.8474 -0.4519 0.5329
N -0.1624 -0.0974 2.3545
C 1.8831 -0.7375 1.1868
C 1.2808 1.2770 -0.2049
H -1.1658 -0.3730 -0.3178
H -1.7527 1.1069 2.1073
H 2.5446 -1.5901 1.0277
H 0.0715 -1.9083 1.2335
H 0.9127 -1.7969 2.7848
H 1.3603 1.8827 0.6879
H 0.4652 1.5252 -3.4875
C 1.4519 -0.8574 -1.2879
H 0.9832 -0.8938 -3.3809
C -1.2229 0.2312 1.7403
H -5.1266 1.1064 -0.3006
C 0.6182 -1.2335 1.8996
C 1.5602 -0.0875 -0.1286

Rotational constants (GHz): 0.967, 0.672, 0.479

**C#CC/C=N/COC, C6H9NO**

17
C6H9NO
H 0.6083 -0.1233 2.2222
C 0.2962 0.6218 1.4814
C -1.3851 -2.6284 -2.7436
C 2.4889 1.3715 1.3262
N -0.8640 0.1068 0.8153
C -2.0376 -0.5820 -1.1628
H 3.2652 1.5907 0.5999
H 0.0526 0.1736 -1.0390
C -0.8275 -0.0556 -0.4405
C -1.6973 -1.7064 -2.0336
O 1.3632 0.9132 0.6122
H 2.2570 2.2799 1.8901
H -0.0057 1.5269 2.0205
H -1.1187 -3.4425 -3.3701
H 2.8514 0.6094 2.0219
H -2.4623 0.2191 -1.7726
H -2.7847 -0.8748 -0.4276

Rotational constants (GHz): 5.312, 0.815, 0.740

**C#CC/C=N\Cc1ccccc1, C11H11N**

23
C11H11N
C 1.1575 -2.5240 3.4518
H 0.1534 0.5771 1.1079
H -1.3459 3.9725 -1.7294
C -1.3846 2.2936 -3.0674
C -1.1031 2.9277 -1.8624
H 1.5665 -4.2276 4.8887
H -0.2653 -0.8162 -2.2912
C -0.5179 2.2142 -0.8225
C -1.0769 0.9465 -3.2223
H -0.3089 2.7097 0.1178
H 1.7846 -0.8566 2.3448
H 1.5493 0.2676 0.0860
H 0.1892 -3.0508 1.1158
C 0.8837 -1.4541 2.4991
C 0.4649 0.1270 0.1599
H -1.8458 2.8434 -3.8755
N 0.1948 -1.3017 0.1149
C 0.3905 -1.9841 1.1655
H 0.1338 -0.7764 2.9158
C -0.4902 0.2344 -2.1816
C 1.3735 -3.4330 4.2119
C -0.2045 0.8648 -0.9730
H -1.2987 0.4458 -4.1544

Rotational constants (GHz): 4.005, 0.334, 0.312

**C#CC/N=C/CBr, C5H6BrN**

13
C5H6BrN
C 2.0758 0.4476 0.8084
Br -3.2149 -1.1623 -1.7255
C -0.9811 -0.3676 -0.2161
H -2.9182 0.5142 0.0664
H 3.2337 1.9100 2.0938
C 1.3230 -0.5014 -0.0106
H -2.0534 1.0284 -1.4153
C 2.6910 1.2215 1.4958
H -1.0631 -1.2224 0.4625
H 1.0805 -1.3864 0.5881
C -2.2505 0.2103 -0.7337
H 1.9469 -0.8202 -0.8457
N 0.1302 0.1284 -0.5683

Rotational constants (GHz): 11.076, 0.488, 0.476